# Computed conformers (gas phase, atoms numbered as in the SMILES, hydrogens last, machine-learned potential, ±0.1 kcal/mol)

## C=C/C=C(\C=C)C(=O)Cc1ccccc1

| conformer | shape | relative energy (kcal/mol) |
| --- | --- | --- |
| 1 | C1-C2-C3-C4 -176°; C3-C4-C5-C6 46°; C3-C4-C7-O8 171°; C4-C7-C9-C10 81°; C7-C9-C10-C11 -127° | 0.00 |
| 2 | C1-C2-C3-C4 178°; C3-C4-C5-C6 -52°; C3-C4-C7-O8 1°; C4-C7-C9-C10 79°; C7-C9-C10-C11 49° | 0.39 |
| 3 | C1-C2-C3-C4 -179°; C3-C4-C5-C6 -147°; C3-C4-C7-O8 35°; C4-C7-C9-C10 63°; C7-C9-C10-C11 68° | 1.38 |
| 4 | C1-C2-C3-C4 179°; C3-C4-C5-C6 150°; C3-C4-C7-O8 -39°; C4-C7-C9-C10 -63°; C7-C9-C10-C11 -66° | 1.38 |
| 5 | C1-C2-C3-C4 -178°; C3-C4-C5-C6 -164°; C3-C4-C7-O8 54°; C4-C7-C9-C10 81°; C7-C9-C10-C11 -110° | 1.60 |

## CC(C)[C@@](O)(c1ncns1)[C@@]12CCC[C@@H]1C[C@@H](P(C)C)C2

| conformer | shape | relative energy (kcal/mol) |
| --- | --- | --- |
| 1 | C1-C2-C4-O5 66°; C2-C4-O5-H29 118°; C2-C4-C6-N7 -124°; C2-C4-C11-C12 75°; C16-C17-P18-C19 -70°; hydrogen bond O5-H···N7 1.99 Å | 0.00 |
| 2 | C1-C2-C4-O5 168°; C2-C4-O5-H29 123°; C2-C4-C6-N7 -118°; C2-C4-C11-C12 62°; C16-C17-P18-C19 -173°; hydrogen bond O5-H···N7 1.96 Å | 0.25 |
| 3 | C1-C2-C4-O5 69°; C2-C4-O5-H29 -155°; C2-C4-C6-N7 62°; C2-C4-C11-C12 81°; C16-C17-P18-C19 46° | 0.31 |
| 4 | C1-C2-C4-O5 -56°; C2-C4-O5-H29 -162°; C2-C4-C6-N7 67°; C2-C4-C11-C12 -43°; C16-C17-P18-C19 -176° | 0.70 |
| 5 | C1-C2-C4-O5 -61°; C2-C4-O5-H29 -65°; C2-C4-C6-N7 61°; C2-C4-C11-C12 175°; C16-C17-P18-C19 -71° | 0.86 |